Vibrations, computed (isolated molecules, harmonic)

**C#CN1CCC[C@@H](O)C[C@@H]1NC[C@@H]1CCCN1C, C14H25N3O**

Vibrational wavenumbers, cm⁻¹: 17, 30, 53, 68, 79, 88, 105, 142, 158, 181, 196, 212, 246, 248, 292, 299, 323, 328, 341, 353, 372, 406, 425, 458, 482, 510, 533, 549, 575, 625, 638, 661, 672, 716, 784, 793, 822, 862, 877, 898, 900, 934, 944, 947, 967, 1014, 1039, 1050, 1058, 1073, 1077, 1091, 1098, 1126, 1136, 1141, 1153, 1174, 1180, 1196, 1206, 1218, 1234, 1246, 1251, 1256, 1264, 1279, 1294, 1306, 1312, 1313, 1329, 1335, 1346, 1353, 1376, 1386, 1392, 1395, 1398, 1416, 1422, 1433, 1445, 1456, 1482, 1486, 1491, 1493, 1498, 1502, 1506, 1509, 1518, 1522, 1526, 2173, 2910, 2918, 2937, 3002, 3005, 3023, 3027, 3037, 3046, 3048, 3050, 3060, 3067, 3074, 3076, 3081, 3086, 3097, 3101, 3102, 3126, 3126, 3471, 3508, 3841
Zero-point energy: 241.5 kcal/mol
Entropy at 298.15 K (vibrations below 60 cm^-1 counted as 60): 584.4 J/(mol K)
Rotational constants (GHz): 0.844, 0.186, 0.184

**NCCC(=O)/N=C/O, C4H8N2O2**

Vibrational wavenumbers, cm⁻¹: 46, 92, 138, 176, 215, 268, 309, 350, 459, 529, 584, 666, 702, 868, 876, 917, 969, 1036, 1074, 1102, 1124, 1193, 1232, 1256, 1354, 1367, 1384, 1416, 1436, 1447, 1509, 1656, 1690, 1760, 3008, 3048, 3088, 3094, 3163, 3510, 3595, 3755
Zero-point energy: 82.1 kcal/mol
Entropy at 298.15 K (vibrations below 60 cm^-1 counted as 60): 383.8 J/(mol K)
Rotational constants (GHz): 6.006, 0.932, 0.883

**CC(=O)NC(=S)CC(C)(C)C, C8H15NOS**

Vibrational wavenumbers, cm⁻¹: 26, 46, 76, 95, 113, 184, 199, 237, 261, 269, 298, 307, 349, 373, 390, 426, 433, 466, 580, 607, 655, 726, 767, 822, 909, 925, 948, 955, 958, 966, 1004, 1053, 1059, 1061, 1136, 1213, 1240, 1260, 1280, 1306, 1338, 1361, 1402, 1403, 1406, 1432, 1476, 1480, 1487, 1490, 1493, 1496, 1511, 1514, 1526, 1538, 1790, 3025, 3028, 3032, 3052, 3076, 3098, 3101, 3106, 3108, 3119, 3124, 3125, 3143, 3179, 3571
Zero-point energy: 140.1 kcal/mol
Entropy at 298.15 K (vibrations below 60 cm^-1 counted as 60): 474.9 J/(mol K)
Rotational constants (GHz): 1.131, 0.757, 0.524

**C[C@@H]1CCC[C@@H](C[C@H](C)P(C)C)CO1, C12H25OP**

Vibrational wavenumbers, cm⁻¹: 24, 40, 59, 79, 99, 121, 162, 193, 204, 211, 224, 234, 244, 258, 269, 275, 307, 340, 352, 366, 390, 413, 457, 508, 558, 603, 681, 717, 725, 749, 817, 828, 850, 872, 883, 888, 897, 905, 919, 964, 973, 987, 1017, 1045, 1062, 1080, 1092, 1112, 1131, 1147, 1161, 1168, 1197, 1215, 1240, 1257, 1276, 1285, 1307, 1313, 1329, 1330, 1346, 1351, 1362, 1387, 1391, 1400, 1405, 1412, 1414, 1415, 1429, 1465, 1472, 1475, 1483, 1485, 1486, 1492, 1493, 1501, 1502, 1503, 1508, 1515, 2970, 2992, 3001, 3007, 3009, 3020, 3022, 3023, 3029, 3034, 3037, 3041, 3054, 3063, 3071, 3080, 3083, 3104, 3109, 3109, 3113, 3119, 3130, 3131, 3132
Zero-point energy: 222.4 kcal/mol
Entropy at 298.15 K (vibrations below 60 cm^-1 counted as 60): 548.9 J/(mol K)
Rotational constants (GHz): 1.432, 0.234, 0.226

**CC(=O)N[C@@H](CO)c1ccccc1, C10H13NO2**

Vibrational wavenumbers, cm⁻¹: 25, 47, 61, 80, 101, 124, 193, 231, 280, 304, 338, 407, 411, 476, 518, 546, 620, 629, 639, 652, 671, 714, 774, 848, 863, 908, 934, 992, 998, 1009, 1018, 1021, 1049, 1062, 1079, 1104, 1118, 1136, 1175, 1201, 1219, 1264, 1276, 1306, 1331, 1357, 1386, 1394, 1412, 1479, 1488, 1491, 1497, 1506, 1534, 1549, 1633, 1656, 1728, 2986, 3049, 3060, 3088, 3141, 3156, 3173, 3179, 3190, 3199, 3210, 3635, 3642
Zero-point energy: 136.6 kcal/mol
Entropy at 298.15 K (vibrations below 60 cm^-1 counted as 60): 472.5 J/(mol K)
Rotational constants (GHz): 1.466, 0.451, 0.394

**c1[nH]cc2c1CCCCN2, C8H12N2**

Vibrational wavenumbers, cm⁻¹: 103, 160, 233, 276, 338, 355, 380, 417, 463, 511, 604, 629, 653, 685, 741, 764, 780, 821, 871, 907, 908, 955, 998, 1075, 1081, 1107, 1121, 1142, 1178, 1203, 1249, 1268, 1285, 1312, 1338, 1381, 1384, 1387, 1401, 1434, 1475, 1485, 1486, 1491, 1495, 1504, 1581, 1643, 2967, 3013, 3021, 3026, 3067, 3070, 3075, 3078, 3258, 3262, 3564, 3706
Zero-point energy: 121.8 kcal/mol
Entropy at 298.15 K (vibrations below 60 cm^-1 counted as 60): 371.2 J/(mol K)
Rotational constants (GHz): 2.508, 1.184, 0.860